**Reaction enthalpies from bond strengths, computed (gas phase, 298.15 K, bond dissociation enthalpies in kcal/mol, machine-learned potential, ±0.5 kcal/mol)**

OB(O)C(O)S + methane (C) → CB(O)O + OCS
Broken: B-C in OB(O)C(O)S 96.7, C-H in methane (C) 104.7
Formed: B-C in CB(O)O 105.3, C-H in OCS 92.9
ΔH = 201.4 - 198.2 = 3.2 kcal/mol

CS(=O)(=O)C=CCCO + ammonia (N) → NCO + CC=CS(C)(=O)=O
Broken: C-C in CS(=O)(=O)C=CCCO 73.1, N-H in ammonia (N) 107.2
Formed: C-N in NCO 88.1, C-H in CC=CS(C)(=O)=O 88.1
ΔH = 180.3 - 176.2 = 4.1 kcal/mol

O=C(C=CCO)C(F)F + methane (C) → CC=CC(=O)C(F)F + methanol (CO)
Broken: C-C in O=C(C=CCO)C(F)F 99.1, C-H in methane (C) 104.7
Formed: C-C in CC=CC(=O)C(F)F 103.6, C-H in methanol (CO) 96.0
ΔH = 203.8 - 199.6 = 4.2 kcal/mol

C#CC(=O)C1CC1 + water (O) → hydroxyacetylene (C#CO) + formylcyclopropane (O=CC1CC1)
Broken: C-C in C#CC(=O)C1CC1 115.3, O-H in water (O) 118.6
Formed: C-O in hydroxyacetylene (C#CO) 122.4, C-H in formylcyclopropane (O=CC1CC1) 89.6
ΔH = 233.9 - 212.0 = 21.9 kcal/mol

Nc1cncc(Cl)c1 + ammonia (N) → NCl + 3-aminopyridine (Nc1cccnc1)
Broken: Cl-C in Nc1cncc(Cl)c1 96.4, N-H in ammonia (N) 107.2
Formed: Cl-N in NCl 61.3, C-H in 3-aminopyridine (Nc1cccnc1) 112.7
ΔH = 203.6 - 174.0 = 29.6 kcal/mol

O=S1(=O)CCC=C1Br + ammonia (N) → NC1=CCCS1(=O)=O + hydrogen bromide (Br)
Broken: C-Br in O=S1(=O)CCC=C1Br 83.1, N-H in ammonia (N) 107.2
Formed: C-N in NC1=CCCS1(=O)=O 108.5, Br-H in hydrogen bromide (Br) 87.2
ΔH = 190.3 - 195.7 = -5.4 kcal/mol

CCn1nnc(Br)n1 + hydrogen ([H][H]) → CCn1ncnn1 + hydrogen bromide (Br)
Broken: C-Br in CCn1nnc(Br)n1 86.0, H-H in hydrogen ([H][H]) 104.1
Formed: C-H in CCn1ncnn1 121.1, Br-H in hydrogen bromide (Br) 87.2
ΔH = 190.1 - 208.3 = -18.2 kcal/mol